**Bond lengths and angles, computed (gas phase, atoms numbered as in the SMILES, hydrogens last)**

CC(C)(C)c1cc(CCl)c(/N=N/c2nnns2)cc1O:

| bond | length (Å) |
| --- | --- |
| C1-C2 | 1.535 |
| C2-C3 | 1.535 |
| C2-C4 | 1.528 |
| C2-C5 | 1.527 |
| C5:C6 | 1.393 |
| C6:C7 | 1.394 |
| C7-C8 | 1.493 |
| C8-Cl9 | 1.798 |
| C7:C10 | 1.394 |
| C10-N11 | 1.408 |
| N11=N12 | 1.257 |
| N12-C13 | 1.400 |
| C13:N14 | 1.307 |
| N14:N15 | 1.353 |
| N15:N16 | 1.283 |
| N16:S17 | 1.676 |
| C10:C18 | 1.394 |
| C18:C19 | 1.382 |
| C19-O20 | 1.363 |
| C19:C5 | 1.414 |
| S17:C13 | 1.707 |

| angle | value (degrees) |
| --- | --- |
| C1-C2-C3 | 110.3 |
| C1-C2-C4 | 107.6 |
| C1-C2-C5 | 109.8 |
| C3-C2-C4 | 107.6 |
| C3-C2-C5 | 110.0 |
| C4-C2-C5 | 111.6 |
| C2-C5-C6 | 121.7 |
| C2-C5-C19 | 122.0 |
| C6-C5-C19 | 116.4 |
| C5-C6-C7 | 123.5 |
| C6-C7-C8 | 120.3 |
| C6-C7-C10 | 118.1 |
| C8-C7-C10 | 121.6 |
| C7-C8-Cl9 | 111.0 |

CC(C)(C)c1cc(COc2ccc3ccnnc3c2)ccn1:

| bond | length (Å) |
| --- | --- |
| C1-C2 | 1.525 |
| C2-C3 | 1.531 |
| C2-C4 | 1.532 |
| C2-C5 | 1.521 |
| C5:C6 | 1.395 |
| C6:C7 | 1.390 |
| C7-C8 | 1.506 |
| C8-O9 | 1.420 |
| O9-C10 | 1.358 |
| C10:C11 | 1.423 |
| C11:C12 | 1.363 |
| C12:C13 | 1.420 |
| C13:C14 | 1.400 |
| C14:C15 | 1.372 |
| C15:N16 | 1.356 |
| N16:N17 | 1.303 |
| N17:C18 | 1.363 |
| C18:C19 | 1.418 |
| C7:C20 | 1.387 |
| C20:C21 | 1.389 |
| C21:N22 | 1.332 |
| N22:C5 | 1.341 |
| C19:C10 | 1.370 |
| C18:C13 | 1.412 |

| angle | value (degrees) |
| --- | --- |
| C1-C2-C3 | 109.1 |
| C1-C2-C4 | 109.2 |
| C1-C2-C5 | 112.4 |
| C3-C2-C4 | 109.4 |
| C3-C2-C5 | 108.6 |
| C4-C2-C5 | 108.2 |
| C2-C5-C6 | 123.2 |
| C2-C5-N22 | 115.3 |
| C6-C5-N22 | 121.5 |
| C5-C6-C7 | 119.8 |
| C6-C7-C8 | 120.4 |
| C6-C7-C20 | 118.4 |
| C8-C7-C20 | 121.2 |
| C7-C8-O9 | 113.0 |

CC(C)(C)c1cc(Cc2nnno2)sn1:

| bond | length (Å) |
| --- | --- |
| C1-C2 | 1.532 |
| C2-C3 | 1.532 |
| C2-C4 | 1.524 |
| C2-C5 | 1.512 |
| C5:C6 | 1.426 |
| C6:C7 | 1.367 |
| C7-C8 | 1.504 |
| C8-C9 | 1.486 |
| C9:N10 | 1.296 |
| N10:N11 | 1.380 |
| N11:N12 | 1.246 |
| N12:O13 | 1.427 |
| C7:S14 | 1.704 |
| S14:N15 | 1.643 |
| N15:C5 | 1.321 |
| O13:C9 | 1.323 |

| angle | value (degrees) |
| --- | --- |
| C1-C2-C3 | 109.4 |
| C1-C2-C4 | 109.6 |
| C1-C2-C5 | 108.7 |
| C3-C2-C4 | 109.6 |
| C3-C2-C5 | 108.8 |
| C4-C2-C5 | 110.8 |
| C2-C5-C6 | 124.0 |
| C2-C5-N15 | 120.8 |
| C6-C5-N15 | 115.2 |
| C5-C6-C7 | 111.0 |
| C6-C7-C8 | 128.2 |
| C6-C7-S14 | 108.5 |
| C8-C7-S14 | 123.4 |
| C7-C8-C9 | 110.6 |